Bonds broken and formed, calculated (gas phase, 298.15 K, bond dissociation enthalpies in kcal/mol, ±0.5 kcal/mol)

NCCC#CC[N+](=O)[O-] + F → NF + CCC#CC[N+](=O)[O-]
Broken: N-C in NCCC#CC[N+](=O)[O-] 88.6, F-H in F 136.3
Formed: N-F in NF 69.7, C-H in CCC#CC[N+](=O)[O-] 102.6
ΔH = 224.9 - 172.3 = 52.6 kcal/mol